Calculated proton affinities of NC(=O)CC#CCC(N)=O (gas phase, 298.15 K, ±0.5 kcal/mol):

| ion formed | atom | proton affinity (kcal/mol) |
| --- | --- | --- |
| NC(=O)CC#CCC(N)=[OH+] | O | 223.8 |